**Bonds broken and formed (calculated, gas phase, 298.15 K, bond dissociation enthalpies in kcal/mol, machine-learned potential, ±0.5 kcal/mol)**

CC(=O)CNC(N)=S + water (O) -> NC(=S)NO + acetone (CC(C)=O); broken N-C in CC(=O)CNC(N)=S 76.7, O-H in water (O) 118.6; formed N-O in NC(=S)NO 56.4, C-H in acetone (CC(C)=O) 96.4; ΔH 195.3 - 152.8 = 42.5 kcal/mol

CC(C)(C)CC(F)CO + ammonia (N) -> methylamine (CN) + CC(C)CC(F)CO; broken C-C in CC(C)(C)CC(F)CO 86.5, N-H in ammonia (N) 107.2; formed C-N in methylamine (CN) 84.2, C-H in CC(C)CC(F)CO 97.2; ΔH 193.7 - 181.4 = 12.3 kcal/mol